Calculated bond lengths and angles of COBCS(C)(=O)=O (isolated molecules, atoms numbered as in the SMILES, hydrogens last)

| bond | length (Å) |
| --- | --- |
| C1-O2 | 1.425 |
| O2-B3 | 1.342 |
| B3-C4 | 1.584 |
| C4-S5 | 1.772 |
| S5-C6 | 1.766 |
| S5=O7 | 1.438 |
| S5=O8 | 1.433 |

| angle | value (degrees) |
| --- | --- |
| C1-O2-B3 | 121.1 |
| O2-B3-C4 | 117.2 |
| B3-C4-S5 | 109.5 |
| C4-S5-C6 | 104.0 |
| C4-S5-O7 | 106.9 |
| C4-S5-O8 | 109.5 |
| C6-S5-O7 | 107.9 |
| C6-S5-O8 | 107.8 |
| O7-S5-O8 | 119.6 |